**Enthalpies of isomers (calculated, gas phase, 298.15 K, ±0.3 kcal/mol)**

**C10H15F2N**

isomer: enthalpy above the lowest of these (kcal/mol)
C#C[C@H]1CC[C@@H](C(F)F)C[C@H]1CN: 0.0
C#C[C@H]1CC[C@H](C(F)F)C[C@@H]1CN: 0.8
C#C[C@H]1CC[C@H](C(F)F)C[C@H]1CN: 2.3
C#C[C@H]1CC[C@@H](C(F)F)C[C@@H]1CN: 2.4

**C7H10O2**

CC(=O)C[C@H]1C[C@H]1C=O: 0.0
C=C/C=C/[C@H](O)C(C)=O: 2.3
OC[C@@H]1C=C[C@H](O)C=C1: 3.8
O=C[C@H]1O[C@@H]1C1CCC1: 28.6
O/C(=C\[C@H]1CO1)C1CC1: 32.8

**C16H25N3O2**

C[C@H](O[C@@H]1CCCC[C@@H]1C(=O)Nc1cccnc1)N(C)C: 0.0
C[C@H](O[C@@H]1CCCC[C@H]1C(=O)Nc1cccnc1)N(C)C: 0.7
C[C@H](O[C@H]1CCCC[C@@H]1C(=O)Nc1cccnc1)N(C)C: 2.5
C[C@H](O[C@H]1CCCC[C@H]1C(=O)Nc1cccnc1)N(C)C: 3.0